Computed vibrations of C=C[C@@H](N/C=C\C(=O)O)OC(C)=O, C8H11NO4 (gas phase, harmonic):

Harmonic vibrations (cm^-1): 29, 48, 63, 79, 90, 102, 111, 134, 203, 256, 292, 339, 365, 392, 443, 512, 564, 576, 590, 612, 657, 680, 737, 751, 764, 809, 920, 939, 946, 966, 1006, 1012, 1027, 1033, 1073, 1076, 1145, 1183, 1220, 1278, 1311, 1318, 1339, 1348, 1375, 1412, 1454, 1461, 1480, 1487, 1539, 1679, 1700, 1742, 1796, 3066, 3091, 3143, 3158, 3182, 3187, 3204, 3249, 3252, 3511, 3782
Zero-point energy: 119.1 kcal/mol
Entropy at 298.15 K (vibrations below 60 cm^-1 counted as 60): 496.5 J/(mol K)
Rotational constants (GHz): 1.064, 0.473, 0.374